Relaxed molecules, computed positions (Å). Atoms in the order of the SMILES, hydrogens last

atom x y z
C1 2.44 3.76 0.61
S2 4.01 3.18 -0.05
C3 3.70 1.39 -0.06
O4 3.58 0.85 1.23
C5 2.48 1.07 -0.85
C6 1.38 0.50 -0.34
C7 0.20 0.28 -1.20
O8 0.10 0.79 -2.30
C9 -0.90 -0.60 -0.68
C10 -0.71 -1.49 0.38
C11 -1.74 -2.31 0.80
C12 -2.98 -2.22 0.18
C13 -4.12 -3.07 0.69
F14 -4.69 -2.51 1.76
F15 -5.08 -3.23 -0.23
F16 -3.70 -4.28 1.05
C17 -3.19 -1.33 -0.88
C18 -2.14 -0.53 -1.31
H19 1.64 3.65 -0.12
H20 2.57 4.82 0.84
H21 2.19 3.23 1.52
H22 4.58 0.99 -0.58
H23 4.30 1.20 1.76
H24 2.49 1.36 -1.90
H25 1.36 0.21 0.70
H26 0.26 -1.57 0.86
H27 -1.59 -3.01 1.61
H28 -4.16 -1.28 -1.35
H29 -2.27 0.15 -2.13

Bonds of each atom but hydrogen, with their lengths:
C1: S2 1.80, H19 1.09, H20 1.09, H21 1.08
S2: C1 1.80, C3 1.82
C3: S2 1.82, O4 1.40, C5 1.49, H22 1.10
O4: C3 1.40, H23 0.96
C5: C3 1.49, C6 1.34, H24 1.09
C6: C5 1.34, C7 1.48, H25 1.08
C7: C6 1.48, O8 1.22, C9 1.50
O8: C7 1.22
C9: C7 1.50, C10 1.40, C18 1.39
C10: C9 1.40, C11 1.38, H26 1.09
C11: C10 1.38, C12 1.39, H27 1.08
C12: C11 1.39, C13 1.51, C17 1.40
C13: C12 1.51, F14 1.34, F15 1.34, F16 1.33
F14: C13 1.34
F15: C13 1.34
F16: C13 1.33
C17: C12 1.40, C18 1.39, H28 1.08
C18: C9 1.39, C17 1.39, H29 1.07

Double bonds: C5=C6, C7=O8
Aromatic bonds: C9:C10, C9:C18, C10:C11, C11:C12, C12:C17, C17:C18

SMILES: CS[C@@H](O)/C=C/C(=O)c1ccc(C(F)(F)F)cc1


atom x y z
C1 -1.08 -1.29 -2.84
C2 -1.25 -1.68 -1.72
C3 -1.42 -2.13 -0.33
N4 -0.84 -3.44 -0.13
C5 -0.90 -1.09 0.69
O6 -0.57 -1.46 1.80
N7 -0.91 0.20 0.30
C8 -0.46 1.25 1.19
C9 1.06 1.39 1.22
C10 1.64 1.72 -0.12
C11 2.27 2.86 -0.41
H12 -0.94 -0.97 -3.85
H13 -2.49 -2.20 -0.14
H14 0.11 -3.44 -0.49
H15 -0.76 -3.58 0.87
H16 -1.07 0.40 -0.67
H17 -0.92 2.19 0.86
H18 -0.83 1.02 2.19
H19 1.47 0.45 1.60
H20 1.32 2.18 1.94
H21 1.52 0.97 -0.89
H22 2.66 3.05 -1.40
H23 2.41 3.62 0.34

Bonds of each atom but hydrogen, with their lengths:
C1: C2 1.20, H12 1.07
C2: C1 1.20, C3 1.47
C3: C2 1.47, N4 1.45, C5 1.55, H13 1.09
N4: C3 1.45, H14 1.02, H15 1.01
C5: C3 1.55, O6 1.22, N7 1.35
O6: C5 1.22
N7: C5 1.35, C8 1.45, H16 1.00
C8: N7 1.45, C9 1.53, H17 1.10, H18 1.09
C9: C8 1.53, C10 1.50, H19 1.09, H20 1.10
C10: C9 1.50, C11 1.33, H21 1.08
C11: C10 1.33, H22 1.08, H23 1.08

Double bonds: C5=O6, C10=C11
Triple bond: C1#C2

SMILES: C#C[C@@H](N)C(=O)NCCC=C


atom x y z
C1 -2.26 0.30 1.73
C2 -1.98 -1.00 1.63
O3 -1.24 -1.62 0.67
C4 -0.70 -0.80 -0.37
C5 0.42 0.07 0.13
C6 0.81 1.22 -0.44
B7 2.03 2.02 0.09
O8 2.44 3.20 -0.46
O9 2.73 1.53 1.15
B10 -0.20 -1.81 -1.50
O11 0.25 -1.29 -2.67
O12 -0.23 -3.14 -1.29
H13 -1.88 1.05 1.05
H14 -2.87 0.63 2.56
H15 -2.34 -1.72 2.35
H16 -1.50 -0.17 -0.79
H17 0.96 -0.32 0.98
H18 0.25 1.57 -1.30
H19 1.91 3.48 -1.20
H20 3.46 2.12 1.39
H21 0.54 -1.98 -3.28
H22 -0.60 -3.33 -0.42

Bonds of each atom but hydrogen, with their lengths:
C1: C2 1.33, H13 1.08, H14 1.08
C2: C1 1.33, O3 1.36, H15 1.08
O3: C2 1.36, C4 1.43
C4: O3 1.43, C5 1.50, B10 1.60, H16 1.10
C5: C4 1.50, C6 1.34, H17 1.08
C6: C5 1.34, B7 1.55, H18 1.08
B7: C6 1.55, O8 1.36, O9 1.36
O8: B7 1.36, H19 0.95
O9: B7 1.36, H20 0.97
B10: C4 1.60, O11 1.36, O12 1.35
O11: B10 1.36, H21 0.97
O12: B10 1.35, H22 0.96

Double bonds: C1=C2, C5=C6

SMILES: C=CO[C@@H](/C=C/B(O)O)B(O)O